Enthalpies of isomers (calculated, isolated molecules, 298.15 K)

C18H29NOS2Si (±1.4 kJ/mol)

isomer	enthalpy above the lowest of these (kJ/mol)
CSc1c([C@H](C)SC)coc1C#C[C@@]1([Si](C)(C)C)CCCCN1	0
CSc1c([C@H](C)SC)coc1C#C[C@]1([Si](C)(C)C)CCCCN1	5

C8H10N2O2 (±2 kJ/mol)

isomer	enthalpy above the lowest of these (kJ/mol)
N[C@H](O)C(=O)Cc1ccncc1	0
N[C@](O)(CC=O)c1ccncc1	5
NCC(=O)[C@H](O)c1ccncc1	24
CC(=O)N/C=C\[C@H](C=O)CC#N	31
N#CCC[C@](N)(O)c1ccco1	51
N#C[C@](O)(CCN)c1ccco1	88
C=CO[C@H](/C=C\C(N)=O)CC#N	95
C#CCC[C@](O)(C#N)NC(C)=O	126

C9H17BrN6O3S (±1.3 kJ/mol)

isomer	enthalpy above the lowest of these (kJ/mol)
C[C@H](CCO)[C@](CBr)(NN)Oc1nsnc1NC(N)=O	0
C[C@H](CCO)[C@@](CBr)(NN)Oc1nsnc1NC(N)=O	22

C6H11NO2S (±0.8 kJ/mol)

isomer	enthalpy above the lowest of these (kJ/mol)
O/N=C(\O)[C@H]1CCCCS1	0
O/N=C(/O)[C@H]1CCCCS1	18

C7H14O2Si (±0.8 kJ/mol)

isomer	enthalpy above the lowest of these (kJ/mol)
C=CO[C@H](/C=C/[SiH3])CCO	0
C=CO[C@H](/C=C\[SiH3])CCO	5

C12H12ClNO (±3 kJ/mol)

isomer	enthalpy above the lowest of these (kJ/mol)
NC(=O)[C@H]1C[C@@H]1/C=C/c1ccc(Cl)cc1	0
NC(=O)/C(=C/c1ccc(Cl)cc1)C1CC1	14
CC(=O)N[C@H]1C=C(c2ccc(Cl)cc2)C1	23

C8H11NO3 (±2 kJ/mol)

isomer	enthalpy above the lowest of these (kJ/mol)
NC(=O)[C@H]1CCC=C1CC(=O)O	0
CC(=O)[C@H]1CCN(C=O)C(=O)C1	32
CC(=O)C[C@H](O)C(=O)CCC#N	111
COC(=O)C=C=CCNC(C)=O	188
COC(=O)CC#CCNC(C)=O	201
CC(=O)Cc1cc(CCO)on1	229
CO/C(CO)=N/Cc1ccco1	243
CC#CCOC(=N)CC(=O)OC	266

C9H18F3N3O4S (±1.3 kJ/mol)

isomer	enthalpy above the lowest of these (kJ/mol)
CCO[C@H]1[C@@H](S(N)(=O)=O)NCC[C@]1(CN)OC(F)(F)F	0
CCO[C@H]1[C@H](S(N)(=O)=O)NCC[C@@]1(CN)OC(F)(F)F	15
CCO[C@H]1[C@H](S(N)(=O)=O)NCC[C@]1(CN)OC(F)(F)F	17
CCO[C@H]1[C@@H](S(N)(=O)=O)NCC[C@@]1(CN)OC(F)(F)F	24